# Isomers, computed (gas phase, 298.15 K)

## C12H14O4S (±1.1 kJ/mol)

isomer	enthalpy above the lowest of these (kJ/mol)
COc1ccc(C(=O)/C=C\[C@H](O)[S@](C)=O)cc1	0
COc1ccc(C(=O)/C=C/[C@H](O)[S@@](C)=O)cc1	3
COc1ccc(C(=O)/C=C/[C@H](O)[S@](C)=O)cc1	8
COc1ccc(C(=O)/C=C\[C@H](O)[S@@](C)=O)cc1	8

## C9H13F3O (±2 kJ/mol)

isomer	enthalpy above the lowest of these (kJ/mol)
CC[C@H]1CCC(=O)[C@@H](C(F)(F)F)C1	0
C=C[C@@H]1CC[C@@H](OC(F)(F)F)CC1	51
COC[C@H]1CCC=C[C@@H]1C(F)(F)F	100
CC(C)(C)[C@H]1C=C(OC(F)(F)F)C1	147